Reaction enthalpies from bond strengths (calculated, isolated molecules, 298.15 K, bond dissociation enthalpies in kJ/mol, ±2 kJ/mol):

C#CCC=CCSC + OO -> C#CO + CSCC=CCO: ΔH -173 kJ/mol
  broken: C-C in C#CCC=CCSC 459, O-O in OO 210
  formed: C-O in C#CO 512, C-O in CSCC=CCO 330

CC(=O)OCC(=O)C(=O)C[SiH3] + Cl -> [SiH3]CCl + CC(=O)OCC(=O)C=O: ΔH 78 kJ/mol
  broken: C-C in CC(=O)OCC(=O)C(=O)C[SiH3] 355, Cl-H in Cl 431
  formed: C-Cl in [SiH3]CCl 335, C-H in CC(=O)OCC(=O)C=O 373